Electron affinities of radicals (calculated, gas phase, 298.15 K, machine-learned potential, ±0.02 eV):

| radical | anion | electron affinity (eV) |
| --- | --- | --- |
| CCOC1CC[N]CN1 | CCOC1CC[N-]CN1 | 1.157 |
| CCOC1CCNC[N]1 | CCOC1CCNC[N-]1 | 1.313 |
| B[CH]C=O | B[CH-]C=O | 3.114 |